Electron affinities of radicals (computed, gas phase, 298.15 K, from a machine-learned potential, ±2 kJ/mol)

radical	anion	electron affinity (kJ/mol)
C=CC[N]C(=O)CCN	C=CC[N-]C(=O)CCN	280.8
C=CCNC(=O)[CH]CN	C=CCNC(=O)[CH-]CN	164.2
O=C[CH]C(=O)C1CCC1	O=C[CH-]C(=O)C1CCC1	283.0
O=CCC(=O)[C]1CCC1	O=CCC(=O)[C-]1CCC1	187.6
COC(C)([O])C=O	COC(C)([O-])C=O	258.0